Calculated reaction thermochemistry (isolated molecules, 298.15 K, ±2 kJ/mol)

| reaction | type | ΔH (kJ/mol) | Gibbs energy of reaction (kJ/mol) |
| --- | --- | --- | --- |
| CC#CC=CCC#N + ClCl ⇌ N#CCC=CC#CCCl + Cl | chlorination of a saturated carbon | -98.3 | -94.7 |
| CC#CC=CCC#N + BrBr ⇌ CC#CC(Br)C(Br)CC#N | addition of bromine to the C=C bond | -95.7 | -47.4 |
| BrC1=CCC1 + Br ⇌ BrC1(Br)CCC1 | addition of hydrogen bromide to the C=C bond | -75.6 | -29.2 |
| BrC1=CCC1 + O ⇌ OC1(Br)CCC1 | addition of water to the C=C bond | -76.2 | -27.5 |
| CC(CF)C[N+](=O)[O-] + C ⇌ CCCF + CC[N+](=O)[O-] | exchange of groups with methane | 15.4 | 5.6 |
| CC(CF)C[N+](=O)[O-] + ClCl ⇌ CC(C[N+](=O)[O-])C(F)Cl + Cl | chlorination of a saturated carbon | -128.0 | -124.6 |